Bonds broken and formed (calculated, isolated molecules, 298.15 K, bond dissociation enthalpies in kcal/mol, from a machine-learned potential, ±0.5 kcal/mol)

CN(C)c1ccc(C=O)[nH]1 + N (ammonia) -> CN(C)c1ccc(C(N)=O)[nH]1 + [H][H] (hydrogen); broken C-H in CN(C)c1ccc(C=O)[nH]1 92.2, N-H in N (ammonia) 107.2; formed C-N in CN(C)c1ccc(C(N)=O)[nH]1 98.3, H-H in [H][H] (hydrogen) 104.1; ΔH 199.4 - 202.4 = -3.0 kcal/mol

CN(C)c1ccc(N)[nH]1 + N (ammonia) -> CN(C)N + Nc1ccc[nH]1; broken N-C in CN(C)c1ccc(N)[nH]1 100.3, N-H in N (ammonia) 107.2; formed N-N in CN(C)N 62.4, C-H in Nc1ccc[nH]1 119.5; ΔH 207.5 - 181.9 = 25.6 kcal/mol

CN(C)c1ccc(O)[nH]1 + CCl (chloromethane) -> CO (methanol) + CN(C)c1ccc(Cl)[nH]1; broken O-C in CN(C)c1ccc(O)[nH]1 114.4, C-Cl in CCl (chloromethane) 83.6; formed O-C in CO (methanol) 91.8, C-Cl in CN(C)c1ccc(Cl)[nH]1 101.2; ΔH 198.0 - 193.0 = 5.0 kcal/mol

COC(=O)c1ccc(C(F)(F)F)[nH]1 + Cl (hydrogen chloride) -> COC(=O)Cl + FC(F)(F)c1ccc[nH]1; broken C-C in COC(=O)c1ccc(C(F)(F)F)[nH]1 117.1, Cl-H in Cl (hydrogen chloride) 103.0; formed C-Cl in COC(=O)Cl 86.0, C-H in FC(F)(F)c1ccc[nH]1 119.9; ΔH 220.1 - 205.9 = 14.2 kcal/mol

COC(=O)c1ccc(C2CC2)[nH]1 + [H][H] (hydrogen) -> C (methane) + O=C(O)c1ccc(C2CC2)[nH]1; broken C-O in COC(=O)c1ccc(C2CC2)[nH]1 88.8, H-H in [H][H] (hydrogen) 104.1; formed C-H in C (methane) 104.7, O-H in O=C(O)c1ccc(C2CC2)[nH]1 110.9; ΔH 192.9 - 215.6 = -22.7 kcal/mol

COC(=O)c1ccc(OC(C)=O)[nH]1 + C (methane) -> CC(C)=O (acetone) + COC(=O)c1ccc(O)[nH]1; broken C-O in COC(=O)c1ccc(OC(C)=O)[nH]1 60.0, C-H in C (methane) 104.7; formed C-C in CC(C)=O (acetone) 84.2, O-H in COC(=O)c1ccc(O)[nH]1 70.6; ΔH 164.7 - 154.8 = 9.9 kcal/mol